Bonds broken and formed, calculated (isolated molecules, 298.15 K, bond dissociation enthalpies in kJ/mol, ±2 kJ/mol)

CCc1ccnc(S)n1 + CCl (chloromethane) → CC(C)c1ccnc(S)n1 + Cl (hydrogen chloride)
Broken: C-H in CCc1ccnc(S)n1 368.3, C-Cl in CCl (chloromethane) 349.7
Formed: C-C in CC(C)c1ccnc(S)n1 325.1, H-Cl in Cl (hydrogen chloride) 431.1
ΔH = 718.0 - 756.2 = -38.2 kJ/mol

O=C(OCC(F)F)OCC(F)F + [H][H] (hydrogen) → OCC(F)F + O=COCC(F)F
Broken: O-C in O=C(OCC(F)F)OCC(F)F 431.1, H-H in [H][H] (hydrogen) 435.4
Formed: O-H in OCC(F)F 449.6, C-H in O=COCC(F)F 420.2
ΔH = 866.5 - 869.8 = -3.3 kJ/mol

COC(=O)CCc1cccc(S(C)(=O)=O)c1 + OO (hydrogen peroxide) → CS(=O)(=O)c1cccc(CCC(=O)O)c1 + COO (methyl hydroperoxide)
Broken: C-O in COC(=O)CCc1cccc(S(C)(=O)=O)c1 422.9, O-O in OO (hydrogen peroxide) 209.5
Formed: C-O in CS(=O)(=O)c1cccc(CCC(=O)O)c1 459.7, O-O in COO (methyl hydroperoxide) 184.3
ΔH = 632.4 - 644.0 = -11.6 kJ/mol

CCCCCCCC#N + [H][H] (hydrogen) → CCCCC (pentane) + CCC#N
Broken: C-C in CCCCCCCC#N 378.3, H-H in [H][H] (hydrogen) 435.4
Formed: C-H in CCCCC (pentane) 424.0, C-H in CCC#N 430.4
ΔH = 813.7 - 854.4 = -40.7 kJ/mol